# Calculated geometry (isolated molecules, Å, at the energy minimum)

## C#C[C@H]1CN[C@H](C(C)C)O[C@]1(CC(=O)C1CCCC1)C(=O)OC, C18H27NO4

50
C#C[C@H]1CN[C@H](C(C)C)O[C@]1(CC(=O)C1CCCC1)C(=O)OC C18H27NO4
O -0.76 -0.26 2.48
H -3.67 0.23 1.14
H -0.86 1.08 -4.36
H -1.72 1.77 0.32
H 1.46 0.45 1.70
C -0.47 0.14 -3.98
C 2.74 -1.08 0.91
H 2.98 -0.88 3.06
N 2.86 1.35 0.51
H 0.29 -0.26 -4.63
H -1.16 -3.01 0.99
C -1.96 -1.02 0.56
C 3.59 -1.08 2.18
H 1.51 2.27 -1.69
C 3.58 -1.41 -0.32
H -0.38 1.94 1.47
H -1.10 5.49 -0.91
C -1.14 -0.03 1.35
H -2.16 -2.32 2.26
H 4.44 -0.73 -0.40
O 0.18 0.35 -2.72
H -4.72 -1.77 1.65
C -0.50 4.62 -0.86
O 1.03 0.03 -0.28
C -0.81 1.30 0.70
H -3.14 -3.23 -0.49
C 2.09 2.57 0.35
H -3.68 -3.87 1.06
C -2.05 -2.41 1.18
C -4.29 -1.80 0.65
H 2.74 3.39 0.08
C 1.00 2.42 -0.73
H 1.63 2.81 1.31
H 2.99 -1.35 -1.23
C -3.32 -2.98 0.56
C 0.17 3.62 -0.82
H -1.52 -1.10 -0.44
H 3.98 -2.42 -0.24
H 4.07 -2.05 2.31
H 3.40 1.17 -0.33
H -1.29 -0.57 -3.86
C 0.16 1.13 -0.48
C -0.61 0.86 -1.77
H 1.96 -1.84 1.01
C -3.43 -0.54 0.41
C 2.00 0.23 0.77
H 4.36 -0.32 2.12
O -1.77 1.12 -1.94
H -3.59 -0.12 -0.58
H -5.12 -1.88 -0.06

Rotational constants (GHz): 0.301, 0.226, 0.178

## C#C[C@H]1CN[C@@H](C(C)C)O[C@]1(CC(=O)C1CCCC1)C(=O)OC, C18H27NO4

50
C#C[C@H]1CN[C@@H](C(C)C)O[C@]1(CC(=O)C1CCCC1)C(=O)OC C18H27NO4
C 1.43 1.42 -3.19
H 1.23 -0.72 -4.85
N -0.65 -1.10 3.35
O 0.97 -1.54 -1.78
C 1.88 1.32 -4.65
H 0.43 1.24 -0.58
H -3.02 0.54 -2.45
C -2.38 2.20 2.67
H 2.88 -1.57 -3.28
H -1.16 -2.65 2.07
H -3.66 -0.55 -1.19
H 2.80 1.89 -4.79
C -1.31 -0.06 2.62
H 1.14 1.70 -5.34
H 0.17 -0.71 3.81
C 3.03 -1.11 2.26
H 1.79 0.58 0.32
C 2.28 0.35 -2.44
C 1.95 -1.37 1.80
H 3.03 0.85 -1.82
H 0.29 -2.93 3.04
O -1.80 -2.01 -0.12
H 1.54 2.42 -2.77
C -2.62 0.65 4.63
H 3.99 -0.89 2.66
C -0.04 -0.48 0.61
O -1.67 0.02 -1.05
H -2.59 -1.20 -2.45
H -3.28 1.82 2.20
H -2.21 -0.50 2.16
H 2.74 -0.40 -5.72
H 3.98 -0.24 -3.64
C -2.81 -0.33 -1.83
C 2.17 -0.17 -4.81
H -3.54 0.23 4.22
H -2.89 1.50 5.26
C 0.62 -1.70 1.29
H 0.37 1.16 -3.12
H 0.70 -2.49 0.55
C 0.92 0.31 -0.27
H -0.78 1.51 3.92
H -1.72 2.57 1.89
C -1.70 1.11 3.49
C -0.26 -2.19 2.47
C -1.25 -0.95 -0.22
H -2.66 3.04 3.31
C 2.93 -0.51 -3.53
C 1.37 -0.42 -1.51
O -0.49 0.47 1.57
H -2.14 -0.11 5.24

Rotational constants (GHz): 0.448, 0.163, 0.147

## CC(C)[C@H](CC#N)C(=O)O, C7H11NO2

21
CC(C)[C@H](CC#N)C(=O)O C7H11NO2
C 1.39 1.23 -0.56
H -1.01 -2.67 0.49
H 0.21 -1.42 2.28
H 1.45 1.66 0.44
C -1.10 -1.74 -0.06
C 0.19 -0.51 1.70
H -2.03 -1.26 0.24
H -2.84 1.60 -0.85
H -0.66 0.09 2.01
N 3.52 -0.23 -1.00
O -1.04 2.21 0.39
H 0.02 0.05 -1.73
H -1.18 -1.98 -1.12
H 1.00 -1.41 -0.06
O -2.15 0.99 -1.13
H 1.10 0.05 1.94
C 0.11 0.40 -0.70
C 0.11 -0.85 0.21
C -1.06 1.30 -0.41
H 1.38 2.06 -1.27
C 2.59 0.43 -0.81

Rotational constants (GHz): 1.749, 0.979, 0.807